## Calculated effects of one substituent (isolated molecules, 298.15 K, from a machine-learned potential, ±2 kJ/mol)

### Bond dissociation enthalpy

| substituent | molecule | product | bond dissociation enthalpy (kJ/mol) |
| --- | --- | --- | --- |
| propynyl | C=C(C)[SiH2]OCC#CC | C=C(C)[SiH2][O] + [CH2]C#CC | 344.3 |
| 4-chlorophenyl | C=C(C)[SiH2]OCc1ccc(Cl)cc1 | C=C(C)[SiH2][O] + [CH2]c1ccc(Cl)cc1 | 350.3 |
| phenyl | C=C(C)[SiH2]OCc1ccccc1 | C=C(C)[SiH2][O] + [CH2]c1ccccc1 | 351.4 |
| silyl | C=C(C)[SiH2]OC[SiH3] | C=C(C)[SiH2][O] + [CH2][SiH3] | 371.2 |
| H | C=C(C)[SiH2]OC | C=C(C)[SiH2][O] + [CH3] | 391.3 |
| carbamoyl | C=C(C)[SiH2]OCC(N)=O | C=C(C)[SiH2][O] + [CH2]C(N)=O | 391.8 |
| trifluoromethyl | C=C(C)[SiH2]OCC(F)(F)F | C=C(C)[SiH2][O] + [CH2]C(F)(F)F | 401.6 |
| bromo | C=C(C)[SiH2]OCBr | C=C(C)[SiH2][O] + [CH2]Br | 401.6 |

| substituent | molecule | product | bond dissociation enthalpy (kJ/mol) |
| --- | --- | --- | --- |
| dimethylphosphino | CP(C)C(=O)C[Si](C)(C)C | CP(C)[C]=O + [CH2][Si](C)(C)C | 326.6 |
| isopropenyl | C=C(C)C(=O)C[Si](C)(C)C | C=C(C)[C]=O + [CH2][Si](C)(C)C | 352.0 |
| H | C[Si](C)(C)CC=O | [CH2][Si](C)(C)C + [CH]=O | 352.4 |
| 4-aminophenyl | C[Si](C)(C)CC(=O)c1ccc(N)cc1 | [CH2][Si](C)(C)C + Nc1ccc([C]=O)cc1 | 353.1 |
| acetoxy | CC(=O)OC(=O)C[Si](C)(C)C | CC(=O)O[C]=O + [CH2][Si](C)(C)C | 381.0 |
| trifluoromethoxy | C[Si](C)(C)CC(=O)OC(F)(F)F | [CH2][Si](C)(C)C + O=[C]OC(F)(F)F | 401.6 |
| fluoro | C[Si](C)(C)CC(=O)F | [CH2][Si](C)(C)C + O=[C]F | 410.0 |

### Deprotonation enthalpy

| substituent | molecule | product | deprotonation enthalpy (kJ/mol) |
| --- | --- | --- | --- |
| carboxy | CCCSC(=O)CC(=O)O | CCCSC(=O)[CH-]C(=O)O | 1375.3 |
| ethynyl | C#CCC(=O)SCCC | C#C[CH-]C(=O)SCCC | 1439.6 |
| phenyl | CCCSC(=O)Cc1ccccc1 | CCCSC(=O)[CH-]c1ccccc1 | 1444.4 |
| mercapto | CCCSC(=O)CS | CCCSC(=O)[CH-]S | 1465.1 |
| fluoro | CCCSC(=O)CF | CCCSC(=O)[CH-]F | 1507.2 |
| H | CCCSC(C)=O | [CH2-]C(=O)SCCC | 1512.7 |